Reaction energies, calculated (gas phase, 298.15 K, from a machine-learned potential, ±3 kJ/mol):

{"reaction": "COOC(CCl)CCS + Cl ⇌ COOC(C)CCS + ClCl", "delta_h_kj_per_mol": 110.6, "delta_g_kj_per_mol": 108.6}
{"reaction": "CC(CCBr)S(C)=O + O ⇌ CSC(C)CCBr + OO", "delta_h_kj_per_mol": 218.6, "delta_g_kj_per_mol": 211.3}
{"reaction": "CSC(C)(Cl)CCC#N + Cl ⇌ CSC(C)CCC#N + ClCl", "delta_h_kj_per_mol": 125.0, "delta_g_kj_per_mol": 121.0}